Deprotonation enthalpies, calculated (gas phase, 298.15 K, machine-learned potential, ±0.5 kcal/mol):

C#Cc1cocc1C(C)=O

| ion formed | atom | deprotonation enthalpy (kcal/mol) |
| --- | --- | --- |
| C#Cc1cocc1C([CH2-])=O | C | 361.3 |
| [C-]#Cc1cocc1C(C)=O | C | 363.9 |

C#Cc1cocc1C(C)C

| ion formed | atom | deprotonation enthalpy (kcal/mol) |
| --- | --- | --- |
| [C-]#Cc1cocc1C(C)C | C | 370.3 |

C#Cc1cocc1C(N)=O

| ion formed | atom | deprotonation enthalpy (kcal/mol) |
| --- | --- | --- |
| C#Cc1cocc1C([NH-])=O | N | 356.7 |
| [C-]#Cc1cocc1C(N)=O | C | 357.7 |

C#Cc1cocc1C1CC1

| ion formed | atom | deprotonation enthalpy (kcal/mol) |
| --- | --- | --- |
| [C-]#Cc1cocc1C1CC1 | C | 370.1 |

C#Cc1cocc1C=C

| ion formed | atom | deprotonation enthalpy (kcal/mol) |
| --- | --- | --- |
| [C-]#Cc1cocc1C=C | C | 369.4 |

C#Cc1cocc1CN

| ion formed | atom | deprotonation enthalpy (kcal/mol) |
| --- | --- | --- |
| [C-]#Cc1cocc1CN | C | 367.3 |
| C#Cc1cocc1C[NH-] | N | 392.7 |

C#Cc1cocc1CO

| ion formed | atom | deprotonation enthalpy (kcal/mol) |
| --- | --- | --- |
| [C-]#Cc1cocc1CO | C | 362.7 |
| C#Cc1cocc1C[O-] | O | 368.3 |

C#Cc1cocc1Cc1ccccc1

| ion formed | atom | deprotonation enthalpy (kcal/mol) |
| --- | --- | --- |
| [C-]#Cc1cocc1Cc1ccccc1 | C | 368.2 |